Conformers (computed, isolated molecules, atoms numbered as in the SMILES, hydrogens last, from a machine-learned potential, ±0.1 kcal/mol)

**C/N=C(\C[Si](C)(C)C)c1ccc(C)cc1**

| conformer | shape | relative energy (kcal/mol) |
| --- | --- | --- |
| 1 | N2-C3-C4-Si5 -98°; C3-C4-Si5-C6 56°; N2-C3-C9-C10 22° | 0.00 |
| 2 | N2-C3-C4-Si5 98°; C3-C4-Si5-C6 -176°; N2-C3-C9-C10 156° | 0.00 |
| 3 | N2-C3-C4-Si5 -98°; C3-C4-Si5-C6 -68°; N2-C3-C9-C10 25° | 0.01 |
| 4 | N2-C3-C4-Si5 99°; C3-C4-Si5-C6 -35°; N2-C3-C9-C10 -22° | 0.25 |
| 5 | N2-C3-C4-Si5 93°; C3-C4-Si5-C6 108°; N2-C3-C9-C10 -4° | 0.36 |

**COCCOC(=O)OCC1CC1**

| conformer | shape | relative energy (kcal/mol) |
| --- | --- | --- |
| 1 | C1-O2-C3-C4 177°; O2-C3-C4-O5 -68°; C3-C4-O5-C6 -80°; C4-O5-C6-O7 0°; O5-C6-O8-C9 177° | 0.00 |
| 2 | C1-O2-C3-C4 -176°; O2-C3-C4-O5 73°; C3-C4-O5-C6 -175°; C4-O5-C6-O7 0°; O5-C6-O8-C9 -177° | 0.14 |
| 3 | C1-O2-C3-C4 76°; O2-C3-C4-O5 62°; C3-C4-O5-C6 -97°; C4-O5-C6-O7 -8°; O5-C6-O8-C9 178° | 0.15 |
| 4 | C1-O2-C3-C4 -177°; O2-C3-C4-O5 71°; C3-C4-O5-C6 -180°; C4-O5-C6-O7 -2°; O5-C6-O8-C9 179° | 0.26 |
| 5 | C1-O2-C3-C4 -178°; O2-C3-C4-O5 69°; C3-C4-O5-C6 80°; C4-O5-C6-O7 0°; O5-C6-O8-C9 179° | 0.31 |

**C#C[C@H](N)C(C)(C)c1ccccc1**

| conformer | shape | relative energy (kcal/mol) |
| --- | --- | --- |
| 1 | C2-C3-N4-H16 60°; C2-C3-C5-C6 -171°; C3-C5-C8-C9 -89° | 0.00 |
| 2 | C2-C3-N4-H16 51°; C2-C3-C5-C6 59°; C3-C5-C8-C9 -113° | 0.15 |
| 3 | C2-C3-N4-H16 -47°; C2-C3-C5-C6 -175°; C3-C5-C8-C9 -64° | 0.72 |
| 4 | C2-C3-N4-H16 -49°; C2-C3-C5-C6 65°; C3-C5-C8-C9 -118° | 1.28 |
| 5 | C2-C3-N4-H16 39°; C2-C3-C5-C6 178°; C3-C5-C8-C9 -64° | 1.63 |

**CN[C@]1(NN)C[C@H](S(=O)(=O)C[N+](=O)[O-])C[C@]1(O)NN**

| conformer | shape | relative energy (kcal/mol) |
| --- | --- | --- |
| 1 | C1-N2-C3-N4 59°; N2-C3-N4-N5 52°; C3-N4-N5-H25 -83°; C6-C7-S8-O9 64°; C7-S8-C11-N12 -72° | 0.00 |
| 2 | C1-N2-C3-N4 69°; N2-C3-N4-N5 65°; C3-N4-N5-H25 -165°; C6-C7-S8-O9 -66°; C7-S8-C11-N12 -72° | 0.01 |
| 3 | C1-N2-C3-N4 -63°; N2-C3-N4-N5 -46°; C3-N4-N5-H25 23°; C6-C7-S8-O9 -55°; C7-S8-C11-N12 68°; hydrogen bond N5-H···N2 2.26 Å | 0.31 |
| 4 | C1-N2-C3-N4 53°; N2-C3-N4-N5 66°; C3-N4-N5-H25 94°; C6-C7-S8-O9 28°; C7-S8-C11-N12 70° | 2.28 |
| 5 | C1-N2-C3-N4 69°; N2-C3-N4-N5 38°; C3-N4-N5-H25 62°; C6-C7-S8-O9 -32°; C7-S8-C11-N12 -62°; hydrogen bond N19-H···O17 2.21 Å | 4.31 |

**CN[C@]1(NN)C[C@H](S(=O)(=O)C[N+](=O)[O-])C[C@@]1(O)NN**

| conformer | shape | relative energy (kcal/mol) |
| --- | --- | --- |
| 1 | C1-N2-C3-N4 69°; N2-C3-N4-N5 179°; C3-N4-N5-H25 153°; C6-C7-S8-O9 -50°; C7-S8-C11-N12 70°; hydrogen bond O17-H···N2 1.92 Å | 0.00 |
| 2 | C1-N2-C3-N4 67°; N2-C3-N4-N5 42°; C3-N4-N5-H25 -32°; C6-C7-S8-O9 43°; C7-S8-C11-N12 -110° | 4.19 |
| 3 | C1-N2-C3-N4 50°; N2-C3-N4-N5 44°; C3-N4-N5-H25 151°; C6-C7-S8-O9 178°; C7-S8-C11-N12 70°; hydrogen bond N5-H···O17 2.18 Å | 5.05 |
| 4 | C1-N2-C3-N4 74°; N2-C3-N4-N5 -84°; C3-N4-N5-H25 93°; C6-C7-S8-O9 -71°; C7-S8-C11-N12 -70°; hydrogen bond N19-H···N2 2.16 Å | 5.13 |
| 5 | C1-N2-C3-N4 145°; N2-C3-N4-N5 -64°; C3-N4-N5-H25 73°; C6-C7-S8-O9 171°; C7-S8-C11-N12 74°; hydrogen bond O17-H···O10 1.99 Å; hydrogen bond N19-H···O17 2.16 Å | 7.81 |

**CN[C@]1(NN)C[C@@H](S(=O)(=O)C[N+](=O)[O-])C[C@]1(O)NN**

| conformer | shape | relative energy (kcal/mol) |
| --- | --- | --- |
| 1 | C1-N2-C3-N4 -44°; N2-C3-N4-N5 -60°; C3-N4-N5-H25 100°; C6-C7-S8-O9 66°; C7-S8-C11-N12 68° | 0.00 |
| 2 | C1-N2-C3-N4 -65°; N2-C3-N4-N5 71°; C3-N4-N5-H25 -87°; C6-C7-S8-O9 172°; C7-S8-C11-N12 -106°; hydrogen bond N19-H···O17 2.17 Å | 3.12 |
| 3 | C1-N2-C3-N4 -63°; N2-C3-N4-N5 87°; C3-N4-N5-H25 142°; C6-C7-S8-O9 112°; C7-S8-C11-N12 -70°; hydrogen bond N19-H···O17 2.13 Å | 3.25 |
| 4 | C1-N2-C3-N4 56°; N2-C3-N4-N5 -151°; C3-N4-N5-H25 154°; C6-C7-S8-O9 55°; C7-S8-C11-N12 -68° | 3.40 |
| 5 | C1-N2-C3-N4 -58°; N2-C3-N4-N5 76°; C3-N4-N5-H25 -89°; C6-C7-S8-O9 -67°; C7-S8-C11-N12 165° | 6.73 |